Reaction enthalpies from bond strengths (calculated, isolated molecules, 298.15 K, bond dissociation enthalpies in kJ/mol, from a machine-learned potential, ±2 kJ/mol):

CCNC(=O)OCS + chloromethane (CCl) → CCNC(=O)OC + SCCl
Broken: O-C in CCNC(=O)OCS 350, C-Cl in chloromethane (CCl) 350
Formed: O-C in CCNC(=O)OC 365, C-Cl in SCCl 318
ΔH = 700 - 683 = 17 kJ/mol